Geometry (computed, gas phase, Å, at the energy minimum)

34
C10H18BNO3S
H 1.9230 -1.8683 1.7977
H 0.0017 -0.8140 -2.1390
H 1.9466 -1.4732 -0.6727
C 1.1688 -0.7866 -0.3228
H -2.0223 -0.0000 -0.2666
C -0.1526 1.2321 -1.2092
C 0.5740 -0.1034 -1.5403
N -0.1006 -0.2494 2.5251
O -0.5737 1.4271 0.1449
C 1.1598 1.9815 -1.5333
C 1.6233 0.7318 -2.3119
B -1.3134 1.6633 -2.1982
H -2.1680 2.6879 -0.8320
H 1.3490 -3.3577 1.0538
H 1.0906 2.9267 -2.0686
H -2.0214 1.6333 -3.9982
O -1.2952 1.2564 -3.4961
H 2.6616 0.4301 -2.1863
C 1.0302 -2.4241 1.5152
C -0.1748 -1.1971 3.6265
H 1.6638 -0.0518 0.3181
H -0.3888 -2.2575 -0.1080
C -0.8018 -0.7271 1.3359
H 1.3872 0.8019 -3.3704
O -2.3097 2.4822 -1.7612
H 0.5628 -0.9259 4.3796
H -2.1826 0.8885 1.2502
S 0.1476 -2.8882 3.0202
H -1.1634 -1.2494 4.0983
C 0.1884 -1.5854 0.5355
H -1.6383 -1.3788 1.6280
C -1.4614 0.4115 0.5808
H 1.7273 2.1268 -0.6156
H -0.4378 0.6569 2.8207
SMILES: OB(O)[C@]12CC[C@H]1C[C@H]1CSCN[C@H]1CO2

34
C10H18BNO3S
C 0.9513 -1.1384 0.0327
O -3.1859 -1.2810 -1.7105
H 1.3093 2.6996 3.8947
H -0.9978 -2.8587 -2.2300
H 0.8229 -0.4790 -2.9213
C -0.1406 -2.2301 -2.0035
S 1.8638 0.4007 3.7707
H -0.0981 -0.6140 1.8318
C -0.8572 -0.2440 -1.5769
B -2.4252 -0.1553 -1.7843
C -0.1707 -0.9061 -2.7951
C 1.5040 2.0370 3.0547
H -1.0812 -1.8372 -0.0056
H -0.6915 2.5890 -0.0292
H -4.1069 -1.1051 -1.9170
H -2.3386 1.7266 -2.1111
H -0.6935 -0.8884 -3.7495
H 2.9078 -0.1264 1.6752
N 0.3930 2.0591 2.1387
C -0.3477 -1.4249 -0.7000
H 0.7719 -2.8208 -2.0636
C 2.0021 -0.4604 2.1891
O -0.3236 1.0536 -1.3076
H -0.4441 1.7624 2.6288
H 2.3929 2.3899 2.5313
C 0.7867 -0.2699 1.2821
H 1.4990 1.5786 0.4619
C 0.5910 1.2169 0.9582
H 1.6752 -0.6765 -0.6457
H 1.3762 -2.1009 0.3340
H -1.4975 1.0753 0.4075
C -0.5676 1.5072 0.0131
O -3.0087 1.0369 -2.0843
H 2.1293 -1.5154 2.4304
SMILES: OB(O)[C@]12CC[C@H]1C[C@H]1CSCN[C@@H]1CO2

29
C11H15NO2
C -2.8970 0.6391 -1.0779
H -4.0960 0.6221 -2.7139
N -3.8633 1.1968 -1.9211
C -1.8188 0.5090 1.0807
O 2.8349 -0.0273 3.5107
H -2.0006 -0.5677 -2.6104
C 0.2336 -0.9021 1.4765
H -1.7801 0.8149 2.1192
H 1.0669 1.0126 2.0640
H -0.2349 -1.4653 -1.1444
H 3.1304 -1.4137 -2.1811
H 1.2088 0.9673 -0.3714
C 1.4051 0.0924 1.5841
H -3.5400 1.7192 0.6630
C 2.8404 -0.4654 -1.7378
H 2.0534 -0.0060 -2.3440
H -0.1482 -1.0903 2.4816
H 3.7055 0.2040 -1.7205
C -0.9610 -0.7691 -0.7440
H 2.9305 -1.4378 2.0822
C -2.8169 1.0203 0.2625
H -4.6938 1.5062 -1.4442
C -1.9544 -0.2629 -1.5724
C -0.8734 -0.3938 0.5956
O 2.3775 -0.7326 -0.4337
H 2.8292 1.1298 0.3323
H 0.6100 -1.8477 1.0852
C 2.4781 -0.5041 2.4590
C 1.9740 0.4521 0.2203
SMILES: COC[C@H](C=O)Cc1ccc(N)cc1

10
C3HBrN2O3
H -1.3030 -0.1734 -1.3042
O 0.8617 -1.9563 -1.4358
N -0.1160 1.3333 1.3987
C -0.7454 0.1628 -0.4520
O 0.8373 0.3571 1.1132
N 1.2735 -1.3653 -0.4487
C 0.4283 -0.2973 0.0307
C -1.0313 1.2017 0.4709
O 2.3050 -1.5820 0.1590
Br -2.5101 2.3193 0.4682
SMILES: O=[N+]([O-])c1cc(Br)no1

19
C6H9NO3
C 0.3542 0.3351 -1.0152
C 1.6625 2.2293 0.1646
C -0.1829 -1.6064 0.5401
H 1.3142 1.3357 -2.3373
C 0.3977 1.5647 -0.1276
H -0.4360 1.6618 0.5543
O 0.7597 2.7632 -0.8207
O -2.1072 -0.2065 0.3785
H -3.3520 -2.1163 1.3521
H 0.1892 -2.4843 1.0530
H -1.9905 -3.1757 1.4312
H 2.5773 1.8207 -0.2434
N -2.3601 -2.2556 1.2922
C -1.6182 -1.2739 0.7097
H 1.6893 -1.2197 -0.2959
H 1.7532 2.8299 1.0592
O 1.3388 0.4230 -2.0276
H -0.6464 0.2732 -1.4459
C 0.6572 -0.8982 -0.2214
SMILES: NC(=O)/C=C\[C@H](O)[C@H]1CO1